# Reaction energies (computed, isolated molecules, 298.15 K, from a machine-learned potential, ±0.7 kcal/mol)

| reaction | type | heat of reaction (kcal/mol) | ΔG (kcal/mol) |
| --- | --- | --- | --- |
| CSCCCCCS + methane (C) -> CCCCS + CCSC | exchange of groups with methane | 2.8 | -0.3 |
| CSCCCCCS + hydrogen peroxide (OO) -> CS(=O)CCCCCS + water (O) | oxidation of the sulfur atom with hydrogen peroxide | -52.1 | -51.7 |
| N#Cc1nc(OC(F)(F)F)nnc1CCC(N)=O + water (O) -> NC(=O)CCc1nnc(OC(F)(F)F)nc1C(N)=O | addition of water to the C≡N bond | -23.3 | -11.7 |
| N#Cc1nc(OC(F)(F)F)nnc1CCC(N)=O + methane (C) -> CCCc1nnc(OC(F)(F)F)nc1C#N + formamide (NC=O) | exchange of groups with methane | 10.0 | 7.2 |
| O=C(S)CCCl + methane (C) -> CCC(=O)S + chloromethane (CCl) | exchange of groups with methane | 3.0 | 1.9 |
| O=C(S)CCCl + chlorine (ClCl) -> O=C(S)C(Cl)CCl + hydrogen chloride (Cl) | chlorination of a saturated carbon | -25.4 | -24.3 |
| COC(=O)c1ccc2ccc(Br)cc2n1 + methane (C) -> methyl formate (COC=O) + Cc1ccc2ccc(Br)cc2n1 | exchange of groups with methane | 5.0 | 2.1 |
| COC(=O)c1ccc2ccc(Br)cc2n1 + nitric acid (O[N+](=O)[O-]) -> COC(=O)c1ccc2c([N+](=O)[O-])cc(Br)cc2n1 + water (O) | nitration of the aromatic ring with nitric acid | -24.7 | -23.2 |